# Enthalpies of isomers, calculated (isolated molecules, 298.15 K)

## C8H9FO (±0.2 kcal/mol)

{"isomer": "C#CC[C@@H](/C=C\\F)OC=C", "relative_enthalpy_kcal_per_mol": 0.0}
{"isomer": "C#CC[C@@H](/C=C/F)OC=C", "relative_enthalpy_kcal_per_mol": 0.3}

## C3H4N4O (±0.18 kcal/mol)

{"isomer": "O/N=C\\n1cnnc1", "relative_enthalpy_kcal_per_mol": 0.0}
{"isomer": "O/N=C/n1cnnc1", "relative_enthalpy_kcal_per_mol": 0.5}

## C9H10FNO (±0.2 kcal/mol)

{"isomer": "Nc1ccc(CO/C=C\\F)cc1", "relative_enthalpy_kcal_per_mol": 0.0}
{"isomer": "Nc1ccc(CO/C=C/F)cc1", "relative_enthalpy_kcal_per_mol": 0.3}

## C15H24N3O4PS (±0.3 kcal/mol)

{"isomer": "CC(=O)N[C@@H]1C[C@@H](S(C)(=O)=O)[C@H](P(C)C)[C@H](Oc2cnccn2)C1", "relative_enthalpy_kcal_per_mol": 2.0}
{"isomer": "CC(=O)N[C@@H]1C[C@@H](Oc2cnccn2)[C@@H](P(C)C)[C@@H](S(C)(=O)=O)C1", "relative_enthalpy_kcal_per_mol": 4.9}
{"isomer": "CC(=O)N[C@@H]1C[C@@H](S(C)(=O)=O)[C@@H](P(C)C)[C@H](Oc2cnccn2)C1", "relative_enthalpy_kcal_per_mol": 0.9}
{"isomer": "CC(=O)N[C@@H]1C[C@@H](Oc2cnccn2)[C@H](P(C)C)[C@@H](S(C)(=O)=O)C1", "relative_enthalpy_kcal_per_mol": 0.0}

## C9H15NO2S (±0.2 kcal/mol)

{"isomer": "CN(C)[C@@H](O)[C@@H](O)Cc1cccs1", "relative_enthalpy_kcal_per_mol": 0.0}
{"isomer": "CN(C)[C@@H](O)[C@H](O)Cc1cccs1", "relative_enthalpy_kcal_per_mol": 0.3}

## C7H13NO2 (±0.5 kcal/mol)

{"isomer": "CN(C)/C=C/[C@@H](O)[C@@H]1CO1", "relative_enthalpy_kcal_per_mol": 67.0}
{"isomer": "COC[C@@H]1CC[C@H]1C(N)=O", "relative_enthalpy_kcal_per_mol": 27.7}
{"isomer": "CCC(=O)NCCC(C)=O", "relative_enthalpy_kcal_per_mol": 0.8}
{"isomer": "NC(=O)[C@@H]1CCC[C@H]1CO", "relative_enthalpy_kcal_per_mol": 0.0}

## C7H11ClO (±0.19 kcal/mol)

{"isomer": "O/C(=C/C1CC1)CCCl", "relative_enthalpy_kcal_per_mol": 2.7}
{"isomer": "O/C(=C\\C1CC1)CCCl", "relative_enthalpy_kcal_per_mol": 0.0}

## C17H25N3O2S2 (±1 kcal/mol)

{"isomer": "C/C(=C\\c1ncc2c(n1)C[C@@H](C(C)(C)C)O2)[C@@]1(S)CCS[C@@H]1NO", "relative_enthalpy_kcal_per_mol": 49.9}
{"isomer": "CS[C@@]1(Cc2cc(N(C)C)ccc2C(=O)O)C[C@H]2NCS[C@H]2[C@@H]1N", "relative_enthalpy_kcal_per_mol": 3.6}
{"isomer": "CC[C@@H]1CC[C@@H]2[C@H](S(=O)(=O)c3ccncc3)C[C@]3(NC)SCN[C@]123", "relative_enthalpy_kcal_per_mol": 28.4}
{"isomer": "Cc1nnc(SCC(=O)N[C@@H]2[C@@H]3CCC[C@H]3CS[C@@H]3CCC[C@H]23)o1", "relative_enthalpy_kcal_per_mol": 0.0}
{"isomer": "C[C@@H](OC(=O)c1nnns1)[C@@H]1CC[C@@H]2CC[C@H]3CCCC[C@@H]3[C@@H]2S1", "relative_enthalpy_kcal_per_mol": 13.8}